Conformers, calculated (gas phase, atoms numbered as in the SMILES, hydrogens last, machine-learned potential, ±0.1 kcal/mol)

**C=CCOC(F)(F)F**

{"conformer": "1", "shape": "C1-C2-C3-O4 0°; C2-C3-O4-C5 179°; C3-O4-C5-F6 -60°", "delta_e_kcal_per_mol": 0.00}
{"conformer": "2", "shape": "C1-C2-C3-O4 -126°; C2-C3-O4-C5 -173°; C3-O4-C5-F6 61°", "delta_e_kcal_per_mol": 0.07}
{"conformer": "3", "shape": "C1-C2-C3-O4 2°; C2-C3-O4-C5 -109°; C3-O4-C5-F6 56°", "delta_e_kcal_per_mol": 0.76}

**C=CCS(C)(=O)=O**

{"conformer": "1", "shape": "C1-C2-C3-S4 -118°; C2-C3-S4-C5 64°", "delta_e_kcal_per_mol": 0.00}
{"conformer": "2", "shape": "C1-C2-C3-S4 -89°; C2-C3-S4-C5 -56°", "delta_e_kcal_per_mol": 1.47}
{"conformer": "3", "shape": "C1-C2-C3-S4 113°; C2-C3-S4-C5 175°", "delta_e_kcal_per_mol": 1.50}
{"conformer": "4", "shape": "C1-C2-C3-S4 1°; C2-C3-S4-C5 180°", "delta_e_kcal_per_mol": 3.88}

**C=CC[S@](C)=O**

{"conformer": "1", "shape": "C1-C2-C3-S4 -121°; C2-C3-S4-C5 61°", "delta_e_kcal_per_mol": 0.00}
{"conformer": "2", "shape": "C1-C2-C3-S4 116°; C2-C3-S4-C5 -72°", "delta_e_kcal_per_mol": 0.21}
{"conformer": "3", "shape": "C1-C2-C3-S4 118°; C2-C3-S4-C5 176°", "delta_e_kcal_per_mol": 0.56}
{"conformer": "4", "shape": "C1-C2-C3-S4 -94°; C2-C3-S4-C5 -62°", "delta_e_kcal_per_mol": 0.58}
{"conformer": "5", "shape": "C1-C2-C3-S4 81°; C2-C3-S4-C5 54°", "delta_e_kcal_per_mol": 0.83}

**C=CCSC**

{"conformer": "1", "shape": "C1-C2-C3-S4 -113°; C2-C3-S4-C5 66°", "delta_e_kcal_per_mol": 0.00}
{"conformer": "2", "shape": "C1-C2-C3-S4 -10°; C2-C3-S4-C5 -72°", "delta_e_kcal_per_mol": 1.46}
{"conformer": "3", "shape": "C1-C2-C3-S4 -114°; C2-C3-S4-C5 -170°", "delta_e_kcal_per_mol": 1.63}
{"conformer": "4", "shape": "C1-C2-C3-S4 -117°; C2-C3-S4-C5 -72°", "delta_e_kcal_per_mol": 1.85}
{"conformer": "5", "shape": "C1-C2-C3-S4 0°; C2-C3-S4-C5 180°", "delta_e_kcal_per_mol": 2.45}

**C=CC[SiH3]**

{"conformer": "1", "shape": "C1-C2-C3-Si4 -107°", "delta_e_kcal_per_mol": 0.00}
{"conformer": "2", "shape": "C1-C2-C3-Si4 0°", "delta_e_kcal_per_mol": 1.39}

**C=CCc1ccc(C#N)cc1**

{"conformer": "1", "shape": "C1-C2-C3-C4 0°; C2-C3-C4-C5 -90°", "delta_e_kcal_per_mol": 0.00}
{"conformer": "2", "shape": "C1-C2-C3-C4 -117°; C2-C3-C4-C5 -127°", "delta_e_kcal_per_mol": 0.05}